Conformers of CN(Cc1ccccc1)C(=O)CC#N (computed, isolated molecules, atoms numbered as in the SMILES, hydrogens last, machine-learned potential, ±0.1 kcal/mol)

| conformer | shape | energy above the lowest (kcal/mol) |
| --- | --- | --- |
| 1 | C1-N2-C3-C4 76°; N2-C3-C4-C5 -109°; C1-N2-C10-O11 -174°; N2-C10-C12-C13 57° | 0.00 |
| 2 | C1-N2-C3-C4 -68°; N2-C3-C4-C5 -68°; C1-N2-C10-O11 172°; N2-C10-C12-C13 68° | 0.20 |
| 3 | C1-N2-C3-C4 66°; N2-C3-C4-C5 58°; C1-N2-C10-O11 -172°; N2-C10-C12-C13 -68° | 0.20 |
| 4 | C1-N2-C3-C4 -80°; N2-C3-C4-C5 -15°; C1-N2-C10-O11 -3°; N2-C10-C12-C13 68° | 0.42 |
| 5 | C1-N2-C3-C4 104°; N2-C3-C4-C5 154°; C1-N2-C10-O11 -1°; N2-C10-C12-C13 -69° | 0.67 |